Proton affinities (calculated, isolated molecules, 298.15 K, ±2 kJ/mol):

Cc1cnccc1CN

| ion formed | atom | proton affinity (kJ/mol) |
| --- | --- | --- |
| Cc1c[nH+]ccc1CN | N | 972 |
| Cc1cnccc1C[NH3+] | N | 901 |

Cc1cnccc1Cc1ccccc1

| ion formed | atom | proton affinity (kJ/mol) |
| --- | --- | --- |
| Cc1c[nH+]ccc1Cc1ccccc1 | N | 968 |

Cc1cnccc1O

| ion formed | atom | proton affinity (kJ/mol) |
| --- | --- | --- |
| Cc1c[nH+]ccc1O | N | 960 |
| Cc1cnccc1[OH2+] | O | 712 |

Cc1cnccc1S

| ion formed | atom | proton affinity (kJ/mol) |
| --- | --- | --- |
| Cc1c[nH+]ccc1S | N | 956 |
| Cc1cnccc1[SH2+] | S | 761 |

Cc1cnccc1S(C)(=O)=O

| ion formed | atom | proton affinity (kJ/mol) |
| --- | --- | --- |
| Cc1c[nH+]ccc1S(C)(=O)=O | N | 909 |
| Cc1cnccc1S(C)(=O)=[OH+] | O | 800 |

Clc1ccncc1-c1ccccc1

| ion formed | atom | proton affinity (kJ/mol) |
| --- | --- | --- |
| Clc1cc[nH+]cc1-c1ccccc1 | N | 935 |

Clc1ccncc1Br

| ion formed | atom | proton affinity (kJ/mol) |
| --- | --- | --- |
| Clc1cc[nH+]cc1Br | N | 901 |

Clc1ccncc1C1CC1

| ion formed | atom | proton affinity (kJ/mol) |
| --- | --- | --- |
| Clc1cc[nH+]cc1C1CC1 | N | 936 |